Computed positions (Å), relaxed molecules. Atoms in the order of the SMILES, hydrogens last

**Brc1nccc(-c2ccncc2)n1**

atom x y z
Br1 2.678 3.319 -1.669
C2 1.127 2.248 -1.588
N3 0.196 2.513 -2.492
C4 -0.888 1.737 -2.411
C5 -1.027 0.735 -1.465
C6 0.024 0.555 -0.568
C7 0.017 -0.471 0.500
C8 1.104 -0.583 1.364
C9 1.075 -1.551 2.359
N10 0.057 -2.397 2.547
C11 -0.980 -2.281 1.715
C12 -1.049 -1.347 0.689
N13 1.116 1.331 -0.639
H14 -1.667 1.932 -3.136
H15 -1.920 0.132 -1.437
H16 1.951 0.076 1.255
H17 1.909 -1.655 3.039
H18 -1.798 -2.971 1.876
H19 -1.928 -1.323 0.062

Angles: Br1–C2–N3 116°, Br1–C2–N13 116°, N3–C2–N13 129°, C2–N3–C4 114°, N3–C4–C5 123°, C4–C5–C6 117°, C5–C6–C7 123°, C5–C6–N13 120°, C7–C6–N13 116°, C6–C7–C8 120°, C6–C7–C12 122°, C8–C7–C12 118°, C7–C8–C9 119°, C8–C9–N10 124°, C9–N10–C11 117°, N10–C11–C12 124°, C7–C12–C11 119°, C2–N13–C6 117°

**CO/C(C)=C/c1ccc(C(F)(F)F)cc1**

atom x y z
C1 -3.194 0.949 -2.608
O2 -3.181 -0.191 -1.772
C3 -2.093 -0.376 -0.979
C4 -2.285 -1.605 -0.153
C5 -1.015 0.428 -0.992
C6 0.172 0.284 -0.138
C7 0.096 -0.038 1.223
C8 1.242 -0.151 1.994
C9 2.491 0.071 1.421
C10 3.708 -0.048 2.284
F11 3.707 0.861 3.272
F12 3.783 -1.248 2.874
F13 4.840 0.124 1.595
C14 2.588 0.417 0.080
C15 1.436 0.525 -0.686
H16 -4.148 0.934 -3.123
H17 -3.105 1.864 -2.020
H18 -2.385 0.908 -3.338
H19 -2.977 -1.416 0.668
H20 -1.346 -1.965 0.252
H21 -2.726 -2.377 -0.781
H22 -0.971 1.234 -1.710
H23 -0.870 -0.175 1.686
H24 1.168 -0.397 3.044
H25 3.556 0.597 -0.363
H26 1.515 0.792 -1.732

Angles: C1–O2–C3 118°, O2–C3–C4 109°, O2–C3–C5 124°, C4–C3–C5 127°, C3–C5–C6 126°, C5–C6–C7 123°, C5–C6–C15 119°, C7–C6–C15 118°, C6–C7–C8 121°, C7–C8–C9 120°, C8–C9–C10 119°, C8–C9–C14 120°, C10–C9–C14 121°, C9–C10–F11 112°, C9–C10–F12 112°, C9–C10–F13 112°, F11–C10–F12 106°, F11–C10–F13 107°, F12–C10–F13 107°, C9–C14–C15 120°, C6–C15–C14 121°

C3=C5 E: O2 and C6 on opposite sides